## Bonds broken and formed (computed, isolated molecules, 298.15 K, bond dissociation enthalpies in kJ/mol, from a machine-learned potential, ±1.8 kJ/mol)

OC=CCCO + F -> OCCC=C(O)F + [H][H]: ΔH 57.9 kJ/mol
  broken: C-H in OC=CCCO 458.7, F-H in F 570.3
  formed: C-F in OCCC=C(O)F 535.7, H-H in [H][H] 435.4